**Conformers, computed (gas phase, atoms numbered as in the SMILES, hydrogens last, from a machine-learned potential, ±0.1 kcal/mol)**

**CS/C=C/C=C\C=C/CF**

conformer	shape	energy above the lowest (kcal/mol)
1	C1-S2-C3-C4 -156°; C3-C4-C5-C6 179°; C5-C6-C7-C8 -179°; C7-C8-C9-F10 -126°	0.00
2	C1-S2-C3-C4 -155°; C3-C4-C5-C6 180°; C5-C6-C7-C8 177°; C7-C8-C9-F10 135°	0.03
3	C1-S2-C3-C4 179°; C3-C4-C5-C6 -180°; C5-C6-C7-C8 -180°; C7-C8-C9-F10 1°	1.29
4	C1-S2-C3-C4 158°; C3-C4-C5-C6 175°; C5-C6-C7-C8 -51°; C7-C8-C9-F10 -135°	1.44
5	C1-S2-C3-C4 -177°; C3-C4-C5-C6 175°; C5-C6-C7-C8 -51°; C7-C8-C9-F10 -134°	1.57

**CS/C=C/C=C\C=C\CF**

conformer	shape	energy above the lowest (kcal/mol)
1	C1-S2-C3-C4 -178°; C3-C4-C5-C6 180°; C5-C6-C7-C8 -178°; C7-C8-C9-F10 124°	0.00
2	C1-S2-C3-C4 153°; C3-C4-C5-C6 -39°; C5-C6-C7-C8 172°; C7-C8-C9-F10 117°	2.60
3	C1-S2-C3-C4 151°; C3-C4-C5-C6 -39°; C5-C6-C7-C8 173°; C7-C8-C9-F10 -123°	2.84
4	C1-S2-C3-C4 -178°; C3-C4-C5-C6 176°; C5-C6-C7-C8 -39°; C7-C8-C9-F10 120°	3.07

**CN(C)[C@H](NC(F)F)C(=O)O**

conformer	shape	energy above the lowest (kcal/mol)
1	C1-N2-C4-N5 51°; N2-C4-N5-C6 122°; C4-N5-C6-F7 -65°; N2-C4-C9-O10 148°; C4-C9-O11-H21 10°; hydrogen bond O11-H···N2 1.97 Å	0.00
2	C1-N2-C4-N5 -160°; N2-C4-N5-C6 68°; C4-N5-C6-F7 66°; N2-C4-C9-O10 -25°; C4-C9-O11-H21 177°	1.29
3	C1-N2-C4-N5 51°; N2-C4-N5-C6 167°; C4-N5-C6-F7 -57°; N2-C4-C9-O10 151°; C4-C9-O11-H21 9°; hydrogen bond O11-H···N2 1.98 Å	2.14
4	C1-N2-C4-N5 -162°; N2-C4-N5-C6 155°; C4-N5-C6-F7 -67°; N2-C4-C9-O10 -78°; C4-C9-O11-H21 3°; hydrogen bond O11-H···N5 2.02 Å	2.63
5	C1-N2-C4-N5 -66°; N2-C4-N5-C6 165°; C4-N5-C6-F7 -174°; N2-C4-C9-O10 -113°; C4-C9-O11-H21 177°	2.72

**Clc1ccc([C@H](CCCc2ccccc2)Nc2ccncn2)cc1**

conformer	shape	energy above the lowest (kcal/mol)
1	C4-C5-C6-C7 -87°; C5-C6-C7-C8 157°; C6-C7-C8-C9 65°; C7-C8-C9-C10 56°; C8-C9-C10-C11 50°	0.00
2	C4-C5-C6-C7 48°; C5-C6-C7-C8 59°; C6-C7-C8-C9 -161°; C7-C8-C9-C10 64°; C8-C9-C10-C11 -108°	0.06
3	C4-C5-C6-C7 -97°; C5-C6-C7-C8 59°; C6-C7-C8-C9 176°; C7-C8-C9-C10 -64°; C8-C9-C10-C11 -75°	0.16
4	C4-C5-C6-C7 -85°; C5-C6-C7-C8 169°; C6-C7-C8-C9 179°; C7-C8-C9-C10 177°; C8-C9-C10-C11 84°	0.68
5	C4-C5-C6-C7 -119°; C5-C6-C7-C8 63°; C6-C7-C8-C9 178°; C7-C8-C9-C10 179°; C8-C9-C10-C11 -85°	1.09

**O=[N+]([O-])[C@H]1C[C@H]1Cc1ccccc1**

conformer	shape	energy above the lowest (kcal/mol)
1	O1-N2-C4-C5 163°; C5-C6-C7-C8 153°; C6-C7-C8-C9 -96°	0.00
2	O1-N2-C4-C5 167°; C5-C6-C7-C8 -85°; C6-C7-C8-C9 -83°	0.85
3	O1-N2-C4-C5 166°; C5-C6-C7-C8 -85°; C6-C7-C8-C9 -92°	0.86

**O=[N+]([O-])[C@H]1C[C@@H]1Cc1ccccc1**

conformer	shape	energy above the lowest (kcal/mol)
1	O1-N2-C4-C5 -30°; C5-C6-C7-C8 -34°; C6-C7-C8-C9 -90°	0.00
2	O1-N2-C4-C5 -34°; C5-C6-C7-C8 -155°; C6-C7-C8-C9 -89°	0.59
3	O1-N2-C4-C5 -32°; C5-C6-C7-C8 85°; C6-C7-C8-C9 89°	0.75
4	O1-N2-C4-C5 153°; C5-C6-C7-C8 -161°; C6-C7-C8-C9 45°	0.84